Electron affinities of radicals, computed (gas phase, 298.15 K, from a machine-learned potential, ±2 kJ/mol)

radical,anion,electron affinity (kJ/mol)
[O]Cn1cncc1CO,[O-]Cn1cncc1CO,336